# Computed vibrations (isolated molecules, harmonic)

## NCc1cccnc1Cl, C6H7ClN2

Frequencies (harmonic, cm-1): 95, 119, 185, 239, 307, 346, 388, 444, 480, 534, 611, 689, 768, 807, 828, 888, 910, 964, 997, 1078, 1093, 1105, 1144, 1163, 1226, 1279, 1296, 1378, 1394, 1447, 1482, 1495, 1611, 1629, 1665, 3060, 3111, 3178, 3189, 3215, 3502, 3588
Zero-point energy: 329 kJ/mol
Entropy at 298.15 K (vibrations below 60 cm^-1 counted as 60): 372.1 J/(mol K)
Rotational constants (GHz): 1.944, 1.338, 0.840

## CCc1cc(NC)cc(Br)c1C(C)C, C12H18BrN

Frequencies (harmonic, cm-1): 45, 80, 82, 115, 138, 148, 172, 180, 196, 207, 218, 227, 246, 257, 285, 318, 326, 362, 436, 443, 469, 507, 562, 594, 609, 637, 720, 759, 800, 818, 853, 870, 906, 932, 936, 976, 1012, 1063, 1088, 1091, 1108, 1120, 1150, 1157, 1184, 1195, 1248, 1251, 1275, 1309, 1333, 1359, 1362, 1399, 1401, 1414, 1420, 1424, 1466, 1492, 1496, 1497, 1502, 1505, 1507, 1508, 1518, 1524, 1526, 1542, 1609, 1659, 3000, 3035, 3037, 3038, 3051, 3084, 3085, 3099, 3102, 3105, 3116, 3121, 3139, 3140, 3146, 3155, 3224, 3621
Zero-point energy: 726 kJ/mol
Entropy at 298.15 K (vibrations below 60 cm^-1 counted as 60): 524.7 J/(mol K)
Rotational constants (GHz): 0.529, 0.466, 0.270

## CC(C)CC(=S)C(C)C, C8H16S

Frequencies (harmonic, cm-1): 43, 69, 81, 137, 214, 236, 242, 248, 268, 271, 298, 342, 390, 398, 433, 523, 655, 714, 830, 872, 912, 934, 937, 970, 976, 979, 1032, 1089, 1121, 1146, 1157, 1200, 1216, 1240, 1298, 1314, 1328, 1366, 1376, 1384, 1402, 1407, 1422, 1423, 1483, 1490, 1493, 1494, 1501, 1506, 1511, 1515, 1516, 3018, 3022, 3024, 3027, 3036, 3042, 3045, 3091, 3096, 3103, 3111, 3113, 3117, 3118, 3120, 3129
Zero-point energy: 590 kJ/mol
Entropy at 298.15 K (vibrations below 60 cm^-1 counted as 60): 440.2 J/(mol K)
Rotational constants (GHz): 1.844, 0.841, 0.754

## CC(=O)c1cc(CCCn2cccn2)sc1N(C)c1ccncn1, C17H19N5OS

Frequencies (harmonic, cm-1): 13, 19, 25, 35, 41, 54, 58, 72, 84, 97, 105, 138, 160, 176, 188, 204, 234, 268, 299, 307, 314, 356, 370, 375, 388, 417, 467, 484, 511, 556, 564, 596, 614, 619, 629, 667, 678, 686, 697, 703, 721, 762, 788, 818, 837, 849, 871, 883, 896, 898, 901, 933, 972, 980, 983, 998, 999, 1020, 1043, 1046, 1064, 1077, 1093, 1096, 1111, 1125, 1142, 1148, 1158, 1189, 1198, 1209, 1242, 1250, 1272, 1299, 1310, 1322, 1345, 1363, 1372, 1387, 1394, 1395, 1412, 1424, 1430, 1441, 1457, 1467, 1480, 1483, 1488, 1489, 1494, 1499, 1507, 1530, 1547, 1556, 1598, 1604, 1634, 1730, 3040, 3046, 3047, 3048, 3064, 3095, 3106, 3119, 3120, 3121, 3157, 3162, 3180, 3185, 3215, 3222, 3252, 3260, 3281
Zero-point energy: 903 kJ/mol
Entropy at 298.15 K (vibrations below 60 cm^-1 counted as 60): 669.5 J/(mol K)
Rotational constants (GHz): 0.518, 0.112, 0.103

## CC(=O)OCC(=O)/C=C(\O)[SiH3], C6H10O4Si

Frequencies (harmonic, cm-1): 28, 58, 68, 88, 94, 124, 135, 149, 245, 301, 314, 362, 382, 446, 460, 580, 597, 640, 658, 715, 729, 801, 821, 860, 894, 930, 954, 962, 965, 1006, 1042, 1071, 1105, 1151, 1174, 1273, 1304, 1383, 1396, 1410, 1442, 1464, 1481, 1488, 1624, 1696, 1813, 2268, 2279, 2280, 3067, 3069, 3126, 3146, 3184, 3205, 3326
Zero-point energy: 405 kJ/mol
Entropy at 298.15 K (vibrations below 60 cm^-1 counted as 60): 475.7 J/(mol K)
Rotational constants (GHz): 2.838, 0.376, 0.363

## CC(C)/C=C/N, C5H11N

Frequencies (harmonic, cm-1): 84, 172, 197, 231, 273, 325, 335, 433, 466, 503, 686, 828, 863, 928, 957, 965, 971, 1083, 1138, 1148, 1208, 1238, 1319, 1332, 1344, 1399, 1407, 1418, 1493, 1496, 1508, 1516, 1654, 1736, 3024, 3025, 3028, 3096, 3102, 3114, 3116, 3118, 3165, 3554, 3656
Zero-point energy: 405 kJ/mol
Entropy at 298.15 K (vibrations below 60 cm^-1 counted as 60): 354.0 J/(mol K)
Rotational constants (GHz): 7.313, 1.739, 1.535